# Bonds broken and formed (computed, gas phase, 298.15 K, bond dissociation enthalpies in kJ/mol, machine-learned potential, ±1.8 kJ/mol)

CSC=C=O + CCl -> CSC + O=C=CCl
Broken: S-C in CSC=C=O 320.4, C-Cl in CCl 349.7
Formed: S-C in CSC 304.5, C-Cl in O=C=CCl 328.3
ΔH = 670.1 - 632.8 = 37.3 kJ/mol